Reaction thermochemistry (calculated, gas phase, 298.15 K, ±0.6 to 1.3 kcal/mol)

reaction: type | heat of reaction (kcal/mol) | Gibbs energy of reaction (kcal/mol)
- COc1ccccc1CC(=O)c1cncc2ccccc12 + nitric acid (O[N+](=O)[O-]) → COc1ccc([N+](=O)[O-])cc1CC(=O)c1cncc2ccccc12 + water (O): nitration of the aromatic ring with nitric acid | -30.3 | -28.9
- COc1ccccc1CC(=O)c1cncc2ccccc12 + nitric acid (O[N+](=O)[O-]) → COc1ccccc1CC(=O)c1cncc2cccc([N+](=O)[O-])c12 + water (O): nitration of the aromatic ring with nitric acid | -23.1 | -21.4
- COc1ccccc1CC(=O)c1cncc2ccccc12 + methane (C) → COc1ccccc1CC=O + Cc1cncc2ccccc12: exchange of groups with methane | 8.8 | 4.7
- COc1ccccc1CC(=O)c1cncc2ccccc12 + hydrogen cyanide (C#N) → COc1ccccc1CC(O)(C#N)c1cncc2ccccc12: addition of hydrogen cyanide to the carbonyl group | -8.9 | 2.9
- COc1ccccc1CC(=O)c1cncc2ccccc12 + water (O) → COc1ccccc1CC(O)(O)c1cncc2ccccc12: hydration of the carbonyl group | -4.8 | 7.3
- COc1ccccc1CC(=O)c1cncc2ccccc12 + methylamine (CN) → CN=C(Cc1ccccc1OC)c1cncc2ccccc12 + water (O): imine formation with methylamine | -2.3 | -1.5
- COc1ccccc1CC(=O)c1cncc2ccccc12 + chlorine (ClCl) → COc1cc(Cl)ccc1CC(=O)c1cncc2ccccc12 + hydrogen chloride (Cl): chlorination of the aromatic ring | -29.4 | -28.7
- COc1ccccc1CC(=O)c1cncc2ccccc12 + chlorine (ClCl) → O=C(Cc1ccccc1OCCl)c1cncc2ccccc12 + hydrogen chloride (Cl): chlorination of a saturated carbon | -30.0 | -29.2
- COc1ccccc1NN + chlorine (ClCl) → COc1cccc(Cl)c1NN + hydrogen chloride (Cl): chlorination of the aromatic ring | -26.6 | -26.3
- COc1ccccc1NN + chlorine (ClCl) → COc1c(Cl)cccc1NN + hydrogen chloride (Cl): chlorination of the aromatic ring | -27.0 | -26.7
- COc1ccccc1NN + nitric acid (O[N+](=O)[O-]) → COc1ccc([N+](=O)[O-])cc1NN + water (O): nitration of the aromatic ring with nitric acid | -32.4 | -31.0
- COc1ccccc1NN + chlorine (ClCl) → NNc1ccccc1OCCl + hydrogen chloride (Cl): chlorination of a saturated carbon | -29.7 | -29.1
- COc1ccccc1NN + nitric acid (O[N+](=O)[O-]) → COc1c(NN)cccc1[N+](=O)[O-] + water (O): nitration of the aromatic ring with nitric acid | -24.8 | -23.5
- COc1ccncc1C#Cc1nnncc1S(C)(=O)=O + chlorine (ClCl) → COc1cc(Cl)ncc1C#Cc1nnncc1S(C)(=O)=O + hydrogen chloride (Cl): chlorination of the aromatic ring | -30.4 | -29.6
- COc1ccncc1C#Cc1nnncc1S(C)(=O)=O + chlorine (ClCl) → COc1ccnc(Cl)c1C#Cc1nnncc1S(C)(=O)=O + hydrogen chloride (Cl): chlorination of the aromatic ring | -29.1 | -28.3
- COc1ccncc1C#Cc1nnncc1S(C)(=O)=O + hydrogen ([H][H]) → COc1ccncc1C=Cc1nnncc1S(C)(=O)=O: hydrogenation of the C#C bond to C=C | -44.8 | -35.4
- COc1ccncc1C#Cc1nnncc1S(C)(=O)=O + methane (C) → C#Cc1nnncc1S(C)(=O)=O + COc1ccncc1C: exchange of groups with methane | 10.4 | 7.4
- COc1ccncc1C#Cc1nnncc1S(C)(=O)=O + nitric acid (O[N+](=O)[O-]) → COc1cc([N+](=O)[O-])ncc1C#Cc1nnncc1S(C)(=O)=O + water (O): nitration of the aromatic ring with nitric acid | -27.4 | -25.7
- COc1ccncc1C#Cc1nnncc1S(C)(=O)=O + methane (C) → C#Cc1cnccc1OC + Cc1nnncc1S(C)(=O)=O: exchange of groups with methane | 5.5 | 2.2
- COc1ccncc1C#Cc1nnncc1S(C)(=O)=O + chlorine (ClCl) → COc1ccncc1C#Cc1nnncc1S(=O)(=O)CCl + hydrogen chloride (Cl): chlorination of a saturated carbon | -22.6 | -21.7
- COc1ccncc1C#Cc1nnncc1S(C)(=O)=O + nitric acid (O[N+](=O)[O-]) → COc1ccnc([N+](=O)[O-])c1C#Cc1nnncc1S(C)(=O)=O + water (O): nitration of the aromatic ring with nitric acid | -24.3 | -22.7
- COc1ccnnc1NC(=O)c1cc[nH]c1C + water (O) → COc1ccnnc1N + Cc1[nH]ccc1C(=O)O: hydrolysis of the C(=O)-N bond | -3.9 | -5.8
- COc1ccnnc1NC(=O)c1cc[nH]c1C + nitric acid (O[N+](=O)[O-]) → COc1c([N+](=O)[O-])cnnc1NC(=O)c1cc[nH]c1C + water (O): nitration of the aromatic ring with nitric acid | -20.8 | -19.2
- COc1ccnnc1NC(=O)c1cc[nH]c1C + nitric acid (O[N+](=O)[O-]) → COc1ccnnc1NC(=O)c1cc([N+](=O)[O-])[nH]c1C + water (O): nitration of the aromatic ring with nitric acid | -30.4 | -28.6
- COc1ccnnc1NC(=O)c1cc[nH]c1C + chlorine (ClCl) → COc1ccnnc1NC(=O)c1c(Cl)c[nH]c1C + hydrogen chloride (Cl): chlorination of the aromatic ring | -26.5 | -25.4
- COc1ccnnc1NC(=O)c1cc[nH]c1C + chlorine (ClCl) → Cc1[nH]ccc1C(=O)Nc1nnccc1OCCl + hydrogen chloride (Cl): chlorination of a saturated carbon | -29.9 | -29.0
- COc1ccnnc1NC(=O)c1cc[nH]c1C + chlorine (ClCl) → COc1cc(Cl)nnc1NC(=O)c1cc[nH]c1C + hydrogen chloride (Cl): chlorination of the aromatic ring | -29.5 | -28.7
- COc1ccnnc1NC(=O)c1cc[nH]c1C + chlorine (ClCl) → COc1ccnnc1NC(=O)c1cc[nH]c1CCl + hydrogen chloride (Cl): chlorination of a saturated carbon | -28.0 | -26.8
- COc1ccnnn1 + chlorine (ClCl) → ClCOc1ccnnn1 + hydrogen chloride (Cl): chlorination of a saturated carbon | -27.7 | -27.3
- COc1ccnnn1 + chlorine (ClCl) → COc1cc(Cl)nnn1 + hydrogen chloride (Cl): chlorination of the aromatic ring | -28.7 | -28.2
- COc1ccnnn1 + nitric acid (O[N+](=O)[O-]) → COc1nnncc1[N+](=O)[O-] + water (O): nitration of the aromatic ring with nitric acid | -19.6 | -18.4
- COc1ccnnn1 + chlorine (ClCl) → COc1nnncc1Cl + hydrogen chloride (Cl): chlorination of the aromatic ring | -26.3 | -25.8
- COc1ccnnn1 + nitric acid (O[N+](=O)[O-]) → COc1cc([N+](=O)[O-])nnn1 + water (O): nitration of the aromatic ring with nitric acid | -23.4 | -22.2
- COc1ccoc1F + nitric acid (O[N+](=O)[O-]) → COc1c([N+](=O)[O-])coc1F + water (O): nitration of the aromatic ring with nitric acid | -23.8 | -22.3
- COc1ccoc1F + chlorine (ClCl) → COc1c(Cl)coc1F + hydrogen chloride (Cl): chlorination of the aromatic ring | -25.0 | -24.7
- COc1ccoc1F + chlorine (ClCl) → Fc1occc1OCCl + hydrogen chloride (Cl): chlorination of a saturated carbon | -29.9 | -28.9
- COc1ccoc1F + chlorine (ClCl) → COc1cc(Cl)oc1F + hydrogen chloride (Cl): chlorination of the aromatic ring | -25.6 | -25.2
- COc1ccoc1F + nitric acid (O[N+](=O)[O-]) → COc1cc([N+](=O)[O-])oc1F + water (O): nitration of the aromatic ring with nitric acid | -24.8 | -23.4
- COc1cn[nH]n1 + chlorine (ClCl) → COc1n[nH]nc1Cl + hydrogen chloride (Cl): chlorination of the aromatic ring | -25.2 | -24.9
- COc1cn[nH]n1 + nitric acid (O[N+](=O)[O-]) → COc1n[nH]nc1[N+](=O)[O-] + water (O): nitration of the aromatic ring with nitric acid | -21.8 | -20.4
- COc1cn[nH]n1 + chlorine (ClCl) → ClCOc1cn[nH]n1 + hydrogen chloride (Cl): chlorination of a saturated carbon | -28.9 | -28.4
- COc1cnc(CN)o1 + chlorine (ClCl) → COc1oc(CN)nc1Cl + hydrogen chloride (Cl): chlorination of the aromatic ring | -24.4 | -24.1
- COc1cnc(CN)o1 + methane (C) → methylamine (CN) + COc1cnc(C)o1: exchange of groups with methane | 3.6 | 1.8
- COc1cnc(CN)o1 + chlorine (ClCl) → COc1cnc(C(N)Cl)o1 + hydrogen chloride (Cl): chlorination of a saturated carbon | -31.9 | -31.0
- COc1cnc(CN)o1 + chlorine (ClCl) → NCc1ncc(OCCl)o1 + hydrogen chloride (Cl): chlorination of a saturated carbon | -28.5 | -27.8
- COc1cnc(CN)o1 + nitric acid (O[N+](=O)[O-]) → COc1oc(CN)nc1[N+](=O)[O-] + water (O): nitration of the aromatic ring with nitric acid | -24.3 | -23.3
- COc1cnc(Cl)nc1OCC1COCS1 + chlorine (ClCl) → COc1cnc(Cl)nc1OCC1(Cl)COCS1 + hydrogen chloride (Cl): chlorination of a saturated carbon | -27.0 | -26.3
- COc1cnc(Cl)nc1OCC1COCS1 + methane (C) → CC1COCS1 + COc1cnc(Cl)nc1OC: exchange of groups with methane | 6.1 | 3.1
- COc1cnc(Cl)nc1OCC1COCS1 + nitric acid (O[N+](=O)[O-]) → COc1c(OCC2COCS2)nc(Cl)nc1[N+](=O)[O-] + water (O): nitration of the aromatic ring with nitric acid | -21.8 | -21.0
- COc1cnc(Cl)nc1OCC1COCS1 + chlorine (ClCl) → COc1c(Cl)nc(Cl)nc1OCC1COCS1 + hydrogen chloride (Cl): chlorination of the aromatic ring | -26.9 | -26.8
- COc1cnc(Cl)nc1OCC1COCS1 + hydrogen peroxide (OO) → COc1cnc(Cl)nc1OCC1COCS1=O + water (O): oxidation of the sulfur atom with hydrogen peroxide | -48.7 | -47.3
- COc1cnc(Cl)nc1OCC1COCS1 + chlorine (ClCl) → COc1cnc(Cl)nc1OCC1COC(Cl)S1 + hydrogen chloride (Cl): chlorination of a saturated carbon | -30.7 | -29.8
- COc1cnc(Cn2ccnc2C(C)(C)C(Cl)C#N)c(CO)c1 + methane (C) → COc1cnc(Cn2ccnc2C(C)(C)C)c(CO)c1 + N#CCCl: exchange of groups with methane | 11.1 | 7.2
- COc1cnc(Cn2ccnc2C(C)(C)C(Cl)C#N)c(CO)c1 + water (O) → COc1cnc(Cn2ccnc2C(C)(C)C(O)C#N)c(CO)c1 + hydrogen chloride (Cl): exchange of chlorine for hydroxyl | 2.2 | 1.8
- COc1cnc(Cn2ccnc2C(C)(C)C(Cl)C#N)c(CO)c1 + methane (C) → ethane (CC) + COc1cnc(Cn2ccnc2C(C)C(Cl)C#N)c(CO)c1: exchange of groups with methane | 2.1 | -0.2
- COc1cnc(Cn2ccnc2C(C)(C)C(Cl)C#N)c(CO)c1 + chlorine (ClCl) → CC(C)(c1nccn1Cc1ncc(OCCl)cc1CO)C(Cl)C#N + hydrogen chloride (Cl): chlorination of a saturated carbon | -25.7 | -26.0
- COc1cnc(Cn2ccnc2C(C)(C)C(Cl)C#N)c(CO)c1 + nitric acid (O[N+](=O)[O-]) → COc1cnc(Cn2cc([N+](=O)[O-])nc2C(C)(C)C(Cl)C#N)c(CO)c1 + water (O): nitration of the aromatic ring with nitric acid | -26.7 | -25.7
- COc1cnc(Cn2ccnc2C(C)(C)C(Cl)C#N)c(CO)c1 + water (O) → COc1cnc(Cn2ccnc2C(C)(C)C(Cl)C(N)=O)c(CO)c1: addition of water to the C≡N bond | -17.9 | -5.8
- COc1cnc(Cn2ccnc2C(C)(C)C(Cl)C#N)c(CO)c1 + chlorine (ClCl) → COc1cc(CO)c(Cn2ccnc2C(C)(C)C(Cl)C#N)nc1Cl + hydrogen chloride (Cl): chlorination of the aromatic ring | -25.7 | -26.3
- COc1cnc(Cn2ccnc2C(C)(C)C(Cl)C#N)c(CO)c1 + chlorine (ClCl) → COc1cnc(Cn2c(Cl)cnc2C(C)(C)C(Cl)C#N)c(CO)c1 + hydrogen chloride (Cl): chlorination of the aromatic ring | -24.2 | -24.6
- COc1cnc(NO)o1 + nitric acid (O[N+](=O)[O-]) → COc1oc(NO)nc1[N+](=O)[O-] + water (O): nitration of the aromatic ring with nitric acid | -23.8 | -22.9
- COc1cnc(NO)o1 + chlorine (ClCl) → ONc1ncc(OCCl)o1 + hydrogen chloride (Cl): chlorination of a saturated carbon | -28.5 | -27.7
- COc1cnc2scnc2c1N(C)c1ccccc1 + nitric acid (O[N+](=O)[O-]) → COc1cnc2scnc2c1N(C)c1cccc([N+](=O)[O-])c1 + water (O): nitration of the aromatic ring with nitric acid | -31.6 | -29.8
- COc1cnc2scnc2c1N(C)c1ccccc1 + chlorine (ClCl) → COc1cnc2scnc2c1N(CCl)c1ccccc1 + hydrogen chloride (Cl): chlorination of a saturated carbon | -32.8 | -32.1
- COc1cnc2scnc2c1N(C)c1ccccc1 + chlorine (ClCl) → CN(c1ccccc1)c1c(OCCl)cnc2scnc12 + hydrogen chloride (Cl): chlorination of a saturated carbon | -30.9 | -30.2
- COc1cnc2scnc2c1N(C)c1ccccc1 + nitric acid (O[N+](=O)[O-]) → COc1c([N+](=O)[O-])nc2scnc2c1N(C)c1ccccc1 + water (O): nitration of the aromatic ring with nitric acid | -25.4 | -24.3
- COc1cnc2scnc2c1N(C)c1ccccc1 + chlorine (ClCl) → COc1cnc2scnc2c1N(C)c1ccc(Cl)cc1 + hydrogen chloride (Cl): chlorination of the aromatic ring | -29.7 | -29.1
- COc1cnc2scnc2c1N(C)c1ccccc1 + chlorine (ClCl) → COc1c(Cl)nc2scnc2c1N(C)c1ccccc1 + hydrogen chloride (Cl): chlorination of the aromatic ring | -29.0 | -28.8